Bond strengths of NC(=O)c1cncc(Br)c1, computed (isolated molecules, 298.15 K, ±0.02 eV)

bond: radicals formed, bond dissociation enthalpy (eV)
- C-H: NC(=O)c1[c]c(Br)cnc1 + hydrogen atom ([H]), 4.866
- N-H: [NH]C(=O)c1cncc(Br)c1 + hydrogen atom ([H]), 4.826
- C-H: NC(=O)c1cn[c]c(Br)c1 + hydrogen atom ([H]), 4.725
- C-H: NC(=O)c1[c]ncc(Br)c1 + hydrogen atom ([H]), 4.577
- C-C: N[C]=O + Brc1c[c]cnc1, 4.339
- C-N: amino radical ([NH2]) + O=[C]c1cncc(Br)c1, 4.300
- C-Br: NC(=O)c1c[c]cnc1 + bromine atom ([Br]), 3.534